# Conformers of NC(=O)[C@@]1(F)CCC[C@@H]2O[C@@H](NC(=O)Nc3ccco3)CC[C@]21N (computed, gas phase, atoms numbered as in the SMILES, hydrogens last, machine-learned potential, ±0.4 kJ/mol)

conformer	shape	ΔE (kJ/mol)
1	H25-N1-C2-O3 -1°; N1-C2-C4-F5 0°; O10-C11-N12-C13 -160°; C11-N12-C13-O14 -10°; N12-C13-N15-C16 177°; C2 on C4 axial; F5 on C4 equatorial; O10 on C9 equatorial; C22 on C23 equatorial; N24 on C23 axial; C8 on C9 equatorial; N12 on C11 axial; N24 on C23 axial; C4 on C23 equatorial	0.00
2	H25-N1-C2-O3 -177°; N1-C2-C4-F5 29°; O10-C11-N12-C13 -69°; C11-N12-C13-O14 -157°; N12-C13-N15-C16 178°; hydrogen bond N15-H···O10 2.02 Å	6.11
3	H25-N1-C2-O3 0°; N1-C2-C4-F5 -8°; O10-C11-N12-C13 -157°; C11-N12-C13-O14 -12°; N12-C13-N15-C16 175°	6.56
4	H25-N1-C2-O3 -178°; N1-C2-C4-F5 -8°; O10-C11-N12-C13 68°; C11-N12-C13-O14 143°; N12-C13-N15-C16 -179°; hydrogen bond N15-H···O10 2.02 Å	18.91
5	H25-N1-C2-O3 160°; N1-C2-C4-F5 140°; O10-C11-N12-C13 85°; C11-N12-C13-O14 4°; N12-C13-N15-C16 -179°; C2 on C4 axial; F5 on C4 equatorial; O10 on C9 equatorial; C22 on C23 equatorial; N24 on C23 axial; C8 on C9 equatorial; N12 on C11 axial; N24 on C23 axial; C4 on C23 equatorial; hydrogen bond N1-H···O14 1.95 Å	28.45